## Calculated reaction thermochemistry (gas phase, 298.15 K, machine-learned potential, ±3 kJ/mol)

reaction: type; ΔH (kJ/mol)
- O=Cc1cccc(NC(=O)C[N+](=O)[O-])c1 + ClCl ⇌ O=Cc1ccc(Cl)c(NC(=O)C[N+](=O)[O-])c1 + Cl: chlorination of the aromatic ring; -122
- O=Cc1cccc(NC(=O)C[N+](=O)[O-])c1 + C ⇌ CC[N+](=O)[O-] + O=CNc1cccc(C=O)c1: exchange of groups with methane; 18
- O=Cc1cccc(NC(=O)C[N+](=O)[O-])c1 + [H][H] ⇌ O=C(C[N+](=O)[O-])Nc1cccc(CO)c1: hydrogenation of the C=O bond; -59
- O=Cc1cccc(NC(=O)C[N+](=O)[O-])c1 + O ⇌ O=C(C[N+](=O)[O-])Nc1cccc(C(O)O)c1: hydration of the carbonyl group; -15
- BrCNc1cccc(Br)c1 + N ⇌ NCNc1cccc(Br)c1 + Br: exchange of bromine for amino; 20
- BrCNc1cccc(Br)c1 + Cl ⇌ Clc1cccc(NCBr)c1 + Br: exchange of bromine for chlorine; 4
- BrCNc1cccc(Br)c1 + ClCl ⇌ Clc1cc(Br)cc(NCBr)c1 + Cl: chlorination of the aromatic ring; -120
- BrCNc1cccc(Br)c1 + O[N+](=O)[O-] ⇌ O=[N+]([O-])c1c(Br)cccc1NCBr + O: nitration of the aromatic ring with nitric acid; -100
- BrCNc1cccc(C2CC2)c1 + [H][H] ⇌ CCCc1cccc(NCBr)c1: opening of the three-membered ring with hydrogen; -151
- BrCNc1cccc(C2CC2)c1 + ClCl ⇌ ClC1CC1c1cccc(NCBr)c1 + Cl: chlorination of a saturated carbon; -116
- BrCNc1cccc(C2CC2)c1 + [H][H] ⇌ CC(C)c1cccc(NCBr)c1: opening of the three-membered ring with hydrogen; -155
- BrCNc1cccc(C2CC2)c1 + O[N+](=O)[O-] ⇌ O=[N+]([O-])c1ccc(C2CC2)cc1NCBr + O: nitration of the aromatic ring with nitric acid; -135
- Brc1cccc(NCC2CC2)c1 + ClCl ⇌ Clc1ccc(NCC2CC2)cc1Br + Cl: chlorination of the aromatic ring; -113
- Brc1cccc(NCC2CC2)c1 + ClCl ⇌ Clc1ccc(Br)cc1NCC1CC1 + Cl: chlorination of the aromatic ring; -127
- Brc1cccc(NCC2CC2)c1 + O[N+](=O)[O-] ⇌ O=[N+]([O-])c1ccc(Br)cc1NCC1CC1 + O: nitration of the aromatic ring with nitric acid; -135
- Brc1cccc(NCC2CC2)c1 + C ⇌ CC1CC1 + CNc1cccc(Br)c1: exchange of groups with methane; 22